Calculated proton affinities of CN(C)C1CCC([N+](=O)[O-])CC1 (gas phase, 298.15 K, from a machine-learned potential, ±2 kJ/mol)

ion formed: atom; proton affinity (kJ/mol)
C[NH+](C)C1CCC([N+](=O)[O-])CC1: N; 964.6